Calculated reaction thermochemistry (gas phase, 298.15 K, ±4 kJ/mol):

| reaction | type | reaction enthalpy (kJ/mol) | ΔG (kJ/mol) |
| --- | --- | --- | --- |
| O=C(OCF)c1cccc(-c2ccccc2)c1 + ClCl (chlorine) -> O=C(OC(F)Cl)c1cccc(-c2ccccc2)c1 + Cl (hydrogen chloride) | chlorination of a saturated carbon | -120.3 | -116.6 |
| O=C(OCF)c1cccc(-c2ccccc2)c1 + ClCl (chlorine) -> O=C(OCF)c1ccc(Cl)c(-c2ccccc2)c1 + Cl (hydrogen chloride) | chlorination of the aromatic ring | -114.8 | -112.3 |
| O=C(OCF)c1cccc(-c2ccccc2)c1 + O[N+](=O)[O-] (nitric acid) -> O=C(OCF)c1cccc(-c2cccc([N+](=O)[O-])c2)c1 + O (water) | nitration of the aromatic ring with nitric acid | -126.8 | -119.2 |
| O=C(OCF)c1cccc(-c2ccccc2)c1 + O[N+](=O)[O-] (nitric acid) -> O=C(OCF)c1cccc(-c2ccccc2[N+](=O)[O-])c1 + O (water) | nitration of the aromatic ring with nitric acid | -108.6 | -101.4 |
| O=C(OCF)c1cccc(-c2ccccc2)c1 + C (methane) -> Cc1cccc(-c2ccccc2)c1 + O=COCF | exchange of groups with methane | 44.0 | 30.6 |
| O=C(OCF)c1cccc(-c2ccccc2)c1 + ClCl (chlorine) -> O=C(OCF)c1cccc(-c2ccccc2Cl)c1 + Cl (hydrogen chloride) | chlorination of the aromatic ring | -116.0 | -112.5 |
| O=C(OCF)c1cccc(-c2ccccc2)c1 + O (water) -> O=C(O)c1cccc(-c2ccccc2)c1 + OCF | hydrolysis of the C(=O)-O bond | -1.0 | -6.9 |